## Calculated conformers of OB(O)[C@@H](c1ccccc1)C1CCC1 (isolated molecules, atoms numbered as in the SMILES, hydrogens last, ±0.004 eV)

| conformer | shape | energy above the lowest (eV) |
| --- | --- | --- |
| 1 | H15-O1-B2-O3 -179°; O1-B2-O3-H16 0°; O1-B2-C4-C5 -3°; B2-C4-C5-C6 66°; B2-C4-C11-C12 68° | 0.000 |
| 2 | H15-O1-B2-O3 1°; O1-B2-O3-H16 178°; O1-B2-C4-C5 -164°; B2-C4-C5-C6 -132°; B2-C4-C11-C12 178° | 0.029 |
| 3 | H15-O1-B2-O3 178°; O1-B2-O3-H16 -179°; O1-B2-C4-C5 14°; B2-C4-C5-C6 61°; B2-C4-C11-C12 67° | 0.076 |